## Calculated geometry and vibrations (isolated molecules, Å, at the energy minimum)

### CCO[C@H]1CC[C@H](F)[C@@]2(CNc3nnon3)SCCC[C@H]12, C13H21FN4O2S

Vibrational wavenumbers, cm⁻¹: 29, 35, 42, 56, 80, 84, 95, 133, 154, 179, 183, 230, 231, 237, 254, 271, 299, 310, 315, 335, 361, 374, 405, 433, 459, 462, 497, 506, 542, 568, 601, 631, 653, 683, 696, 758, 761, 794, 824, 833, 850, 856, 901, 904, 914, 924, 936, 983, 994, 1023, 1035, 1048, 1057, 1062, 1074, 1080, 1110, 1122, 1133, 1140, 1153, 1156, 1166, 1174, 1187, 1194, 1215, 1233, 1260, 1276, 1293, 1307, 1310, 1325, 1331, 1344, 1350, 1356, 1374, 1380, 1391, 1394, 1400, 1404, 1407, 1412, 1444, 1453, 1480, 1486, 1492, 1495, 1503, 1508, 1512, 1524, 1534, 1569, 1667, 2968, 2991, 3006, 3029, 3031, 3032, 3039, 3050, 3051, 3052, 3061, 3070, 3078, 3098, 3107, 3109, 3113, 3131, 3136, 3138, 3618
Zero-point energy: 9.541 eV
Entropy at 298.15 K (vibrations below 60 cm^-1 counted as 60): 605.3 J/(mol K)
Rotational constants (GHz): 0.514, 0.173, 0.157

42
CCO[C@H]1CC[C@H](F)[C@@]2(CNc3nnon3)SCCC[C@H]12
C -1.629 -3.815 2.856
C -1.925 -2.443 2.303
O -0.694 -1.854 1.922
C -0.827 -0.613 1.254
C -1.178 0.496 2.239
C -1.125 1.876 1.594
C 0.211 2.092 0.923
F 0.213 3.375 0.360
C 0.531 1.040 -0.143
C -0.478 1.078 -1.310
N -0.443 2.288 -2.111
C 0.176 2.278 -3.313
N 0.507 3.461 -3.956
N 1.014 3.148 -5.061
O 1.029 1.781 -5.174
N 0.482 1.233 -4.033
S 2.219 1.419 -0.728
C 2.577 -0.092 -1.656
C 2.382 -1.348 -0.826
C 0.954 -1.494 -0.319
C 0.520 -0.334 0.576
H -1.137 -4.429 2.105
H -0.975 -3.739 3.722
H -2.552 -4.307 3.160
H -2.584 -2.508 1.429
H -2.430 -1.830 3.056
H -1.615 -0.707 0.494
H -2.165 0.331 2.669
H -0.455 0.439 3.057
H -1.263 2.654 2.344
H -1.925 1.996 0.862
H 1.016 2.083 1.662
H -1.488 0.951 -0.920
H -0.295 0.242 -1.979
H -0.330 3.152 -1.607
H 1.967 -0.113 -2.560
H 3.616 0.024 -1.963
H 2.641 -2.216 -1.436
H 3.068 -1.329 0.024
H 0.268 -1.598 -1.165
H 0.866 -2.409 0.263
H 1.255 -0.257 1.387

### CCO[C@H]1CC[C@H](F)[C@@]2(CNc3nnon3)SCCC[C@@H]12, C13H21FN4O2S

Vibrational wavenumbers, cm⁻¹: 19, 40, 45, 61, 91, 96, 109, 131, 136, 166, 188, 211, 226, 244, 259, 272, 293, 319, 325, 335, 350, 375, 426, 434, 452, 454, 470, 494, 542, 555, 622, 626, 640, 673, 708, 756, 766, 791, 803, 809, 849, 867, 879, 900, 908, 914, 938, 958, 1011, 1019, 1030, 1039, 1049, 1058, 1085, 1091, 1101, 1112, 1118, 1132, 1138, 1150, 1153, 1170, 1186, 1209, 1215, 1232, 1253, 1263, 1291, 1309, 1326, 1331, 1332, 1338, 1353, 1364, 1379, 1387, 1392, 1394, 1396, 1399, 1412, 1421, 1426, 1447, 1476, 1487, 1497, 1501, 1505, 1506, 1512, 1514, 1521, 1562, 1678, 3007, 3022, 3030, 3032, 3040, 3042, 3046, 3050, 3054, 3060, 3073, 3081, 3092, 3096, 3104, 3106, 3115, 3122, 3140, 3142, 3613
Zero-point energy: 9.539 eV
Entropy at 298.15 K (vibrations below 60 cm^-1 counted as 60): 603.4 J/(mol K)
Rotational constants (GHz): 0.368, 0.240, 0.200

42
CCO[C@H]1CC[C@H](F)[C@@]2(CNc3nnon3)SCCC[C@@H]12
C -1.855 2.096 2.471
C -2.246 2.217 1.013
O -1.162 1.921 0.142
C -1.001 0.539 -0.130
C -1.906 0.097 -1.274
C -1.668 -1.369 -1.617
C -0.204 -1.627 -1.921
F -0.042 -2.989 -2.152
C 0.734 -1.181 -0.793
C 0.535 -2.102 0.430
N 1.356 -1.727 1.562
C 0.827 -1.246 2.701
N 1.633 -0.698 3.690
N 0.877 -0.371 4.637
O -0.414 -0.687 4.309
N -0.433 -1.251 3.048
S 2.480 -1.500 -1.252
C 2.839 -0.142 -2.384
C 2.452 1.206 -1.809
C 0.957 1.284 -1.541
C 0.483 0.306 -0.459
H -1.570 1.077 2.723
H -1.017 2.756 2.690
H -2.692 2.377 3.110
H -2.539 3.240 0.780
H -3.100 1.571 0.787
H -1.254 -0.037 0.768
H -2.950 0.247 -1.000
H -1.712 0.732 -2.140
H -1.978 -2.010 -0.790
H -2.256 -1.668 -2.484
H 0.079 -1.119 -2.844
H 0.770 -3.123 0.128
H -0.500 -2.091 0.760
H 2.323 -1.506 1.391
H 3.911 -0.216 -2.564
H 2.332 -0.317 -3.334
H 3.009 1.382 -0.886
H 2.735 1.989 -2.517
H 0.689 2.285 -1.212
H 0.425 1.114 -2.481
H 1.053 0.537 0.446

### CCO[C@H]1CC[C@@H](F)[C@]2(CNc3nnon3)SCCC[C@H]12, C13H21FN4O2S

Vibrational wavenumbers, cm⁻¹: 12, 42, 48, 54, 70, 99, 104, 143, 150, 180, 185, 194, 247, 257, 261, 271, 296, 306, 325, 350, 372, 386, 400, 449, 458, 476, 480, 496, 517, 537, 604, 627, 658, 691, 742, 760, 774, 801, 805, 827, 842, 848, 875, 900, 910, 912, 933, 949, 983, 992, 1025, 1030, 1048, 1063, 1073, 1097, 1098, 1110, 1116, 1117, 1135, 1146, 1148, 1171, 1200, 1206, 1212, 1226, 1257, 1276, 1291, 1308, 1315, 1332, 1342, 1350, 1359, 1374, 1378, 1385, 1394, 1395, 1400, 1407, 1410, 1418, 1419, 1443, 1479, 1480, 1487, 1494, 1497, 1500, 1503, 1510, 1519, 1560, 1677, 3010, 3020, 3038, 3040, 3040, 3042, 3046, 3049, 3050, 3051, 3061, 3087, 3092, 3098, 3106, 3107, 3110, 3118, 3128, 3148, 3661
Zero-point energy: 9.540 eV
Entropy at 298.15 K (vibrations below 60 cm^-1 counted as 60): 603.5 J/(mol K)
Rotational constants (GHz): 0.403, 0.194, 0.184

42
CCO[C@H]1CC[C@@H](F)[C@]2(CNc3nnon3)SCCC[C@H]12
C -0.978 -0.106 4.037
C 0.492 -0.173 3.667
O 0.697 -0.559 2.318
C 0.549 0.491 1.375
C 1.825 1.315 1.283
C 1.687 2.399 0.224
C 1.358 1.800 -1.121
F 2.483 1.071 -1.555
C 0.160 0.846 -1.118
C 0.067 0.165 -2.499
N 0.999 -0.928 -2.682
C 0.607 -2.125 -3.153
N 1.530 -3.119 -3.447
N 0.876 -4.121 -3.830
O -0.459 -3.822 -3.799
N -0.620 -2.522 -3.362
S -1.295 1.948 -0.970
C -2.603 0.709 -0.783
C -2.315 -0.282 0.331
C -1.020 -1.055 0.105
C 0.231 -0.173 0.034
H -1.086 0.107 5.100
H -1.497 0.678 3.487
H -1.462 -1.058 3.823
H 0.994 -0.931 4.265
H 0.982 0.784 3.871
H -0.280 1.145 1.668
H 2.053 1.767 2.248
H 2.649 0.643 1.034
H 2.607 2.976 0.128
H 0.889 3.094 0.492
H 1.199 2.575 -1.874
H 0.213 0.933 -3.263
H -0.928 -0.246 -2.645
H 1.985 -0.740 -2.672
H -3.498 1.294 -0.577
H -2.759 0.194 -1.732
H -2.281 0.248 1.284
H -3.147 -0.988 0.389
H -0.876 -1.770 0.913
H -1.107 -1.636 -0.817
H 1.081 -0.828 -0.179

### CCO[C@H]1CC[C@@H](F)C[C@H](C(F)F)C1, C10H17F3O

Vibrational wavenumbers, cm⁻¹: 46, 60, 73, 82, 99, 109, 185, 208, 234, 248, 267, 285, 299, 389, 393, 422, 456, 468, 511, 545, 590, 672, 741, 800, 821, 831, 858, 894, 898, 943, 975, 987, 1009, 1047, 1060, 1074, 1093, 1124, 1132, 1154, 1164, 1176, 1187, 1191, 1224, 1235, 1239, 1307, 1309, 1316, 1328, 1344, 1370, 1375, 1390, 1396, 1399, 1405, 1411, 1416, 1427, 1438, 1444, 1476, 1490, 1492, 1502, 1508, 1510, 1534, 2977, 2987, 3024, 3039, 3042, 3049, 3050, 3056, 3058, 3063, 3086, 3089, 3093, 3107, 3110, 3131, 3137
Zero-point energy: 7.264 eV
Entropy at 298.15 K (vibrations below 60 cm^-1 counted as 60): 499.7 J/(mol K)
Rotational constants (GHz): 0.770, 0.480, 0.363

31
CCO[C@H]1CC[C@@H](F)C[C@H](C(F)F)C1
C -2.241 -2.196 -2.166
C -2.198 -0.859 -1.467
O -0.840 -0.534 -1.239
C -0.626 0.783 -0.758
C -1.247 0.996 0.629
C -0.883 -0.106 1.624
C 0.398 0.141 2.396
F 0.809 -1.094 2.914
C 1.554 0.726 1.607
C 1.698 0.206 0.174
C 3.159 0.240 -0.207
F 3.351 -0.252 -1.459
F 3.618 1.526 -0.218
C 0.873 1.017 -0.826
H -1.723 -2.142 -3.121
H -3.271 -2.501 -2.342
H -1.755 -2.954 -1.554
H -2.747 -0.908 -0.521
H -2.663 -0.080 -2.082
H -1.105 1.487 -1.450
H -2.331 1.036 0.520
H -0.948 1.981 0.996
H -0.766 -1.045 1.081
H -1.690 -0.254 2.341
H 0.208 0.777 3.263
H 2.455 0.517 2.188
H 1.456 1.813 1.582
H 1.406 -0.846 0.126
H 3.790 -0.328 0.475
H 1.190 0.774 -1.840
H 1.071 2.079 -0.666

### CCO[C@H]1CC[C@@H](F)C[C@@H](C(F)F)C1, C10H17F3O

Vibrational wavenumbers, cm⁻¹: 42, 56, 72, 93, 103, 133, 153, 218, 227, 241, 261, 284, 298, 331, 366, 428, 452, 481, 501, 538, 554, 619, 723, 814, 823, 844, 880, 890, 930, 954, 965, 1015, 1051, 1061, 1063, 1077, 1094, 1130, 1142, 1152, 1158, 1174, 1190, 1191, 1210, 1248, 1254, 1290, 1306, 1308, 1320, 1343, 1360, 1373, 1384, 1395, 1406, 1406, 1412, 1422, 1427, 1433, 1447, 1490, 1492, 1495, 1496, 1509, 1516, 1534, 2981, 2991, 3023, 3025, 3027, 3034, 3038, 3050, 3053, 3064, 3089, 3090, 3095, 3103, 3115, 3130, 3137
Zero-point energy: 7.259 eV
Entropy at 298.15 K (vibrations below 60 cm^-1 counted as 60): 501.6 J/(mol K)
Rotational constants (GHz): 0.720, 0.441, 0.305

31
CCO[C@H]1CC[C@@H](F)C[C@@H](C(F)F)C1
C 0.612 -3.878 1.591
C -0.232 -2.627 1.612
O 0.178 -1.805 0.536
C -0.532 -0.578 0.445
C 0.046 0.462 1.405
C 1.317 1.158 0.921
C 1.010 2.394 0.102
F 2.190 3.124 -0.053
C 0.455 2.161 -1.287
C -0.788 1.271 -1.328
C -1.430 1.403 -2.690
F -0.626 0.872 -3.651
F -2.603 0.716 -2.734
C -0.468 -0.195 -1.027
H 0.312 -4.549 2.395
H 1.663 -3.629 1.719
H 0.493 -4.396 0.641
H -0.112 -2.105 2.568
H -1.294 -2.871 1.500
H -1.578 -0.755 0.725
H -0.718 1.214 1.624
H 0.242 -0.039 2.353
H 1.946 0.471 0.351
H 1.903 1.491 1.778
H 0.330 3.035 0.673
H 1.237 1.705 -1.896
H 0.237 3.139 -1.722
H -1.539 1.649 -0.626
H -1.640 2.436 -2.968
H -1.147 -0.851 -1.571
H 0.536 -0.423 -1.386

### CCO[C@H]1CC[C@H](F)CCN1CNc1nsc(CC)n1, C13H23FN4OS

Vibrational wavenumbers, cm⁻¹: 17, 20, 25, 37, 58, 62, 92, 108, 118, 133, 158, 191, 192, 213, 233, 253, 274, 293, 303, 328, 345, 370, 378, 396, 413, 447, 477, 501, 512, 562, 598, 615, 656, 684, 695, 719, 756, 786, 805, 824, 827, 862, 883, 890, 927, 931, 960, 965, 986, 994, 1031, 1050, 1061, 1064, 1089, 1095, 1115, 1123, 1140, 1152, 1155, 1183, 1192, 1195, 1219, 1221, 1247, 1282, 1292, 1306, 1316, 1318, 1362, 1371, 1373, 1380, 1392, 1394, 1400, 1404, 1410, 1413, 1414, 1423, 1431, 1447, 1463, 1476, 1483, 1487, 1490, 1492, 1496, 1504, 1507, 1517, 1518, 1525, 1573, 1598, 2929, 2994, 3012, 3038, 3044, 3046, 3048, 3048, 3055, 3063, 3067, 3067, 3074, 3093, 3099, 3100, 3104, 3125, 3127, 3132, 3139, 3154, 3661
Zero-point energy: 10.023 eV
Entropy at 298.15 K (vibrations below 60 cm^-1 counted as 60): 627.2 J/(mol K)
Rotational constants (GHz): 0.546, 0.156, 0.133

43
CCO[C@H]1CC[C@H](F)CCN1CNc1nsc(CC)n1
C 3.504 0.774 1.723
C 2.513 -0.297 1.340
O 1.237 0.109 1.805
C 0.166 -0.657 1.285
C -0.007 -1.954 2.061
C -0.543 -1.771 3.478
C -2.056 -1.804 3.548
F -2.481 -3.035 3.018
C -2.779 -0.704 2.804
C -2.296 -0.444 1.382
N -0.990 0.209 1.362
C -0.905 1.306 0.426
N -1.066 0.944 -0.975
C -0.048 0.951 -1.874
N 1.214 1.091 -1.518
S 2.113 1.020 -2.903
C 0.738 0.802 -3.899
C 0.791 0.691 -5.387
C 0.134 1.895 -6.057
N -0.367 0.786 -3.203
H 3.511 0.921 2.801
H 3.238 1.715 1.244
H 4.507 0.492 1.404
H 2.482 -0.420 0.254
H 2.796 -1.256 1.787
H 0.407 -0.906 0.238
H 0.977 -2.422 2.099
H -0.644 -2.644 1.507
H -0.171 -2.573 4.116
H -0.186 -0.828 3.893
H -2.378 -1.805 4.590
H -3.840 -0.964 2.789
H -2.669 0.222 3.371
H -2.322 -1.362 0.787
H -3.007 0.239 0.914
H 0.071 1.770 0.537
H -1.677 2.029 0.683
H -1.982 0.922 -1.384
H 0.274 -0.225 -5.675
H 1.829 0.595 -5.705
H 0.160 1.791 -7.140
H 0.651 2.815 -5.788
H -0.903 1.983 -5.739